Conformers (calculated, gas phase, atoms numbered as in the SMILES, hydrogens last, from a machine-learned potential, ±0.4 kJ/mol)

Fc1ccn(/C=N\c2nc(/C=C\N3CCCCCCC3)n[nH]2)n1

conformer,shape,relative energy (kJ/mol)
1,C4-N5-C6-N7 0°; C6-N7-C8-N9 -5°; N9-C10-C11-C12 151°; C11-C12-N13-C14 -10°,0.0
2,C4-N5-C6-N7 -2°; C6-N7-C8-N9 -16°; N9-C10-C11-C12 -33°; C11-C12-N13-C14 -13°,1.1
3,C4-N5-C6-N7 0°; C6-N7-C8-N9 -17°; N9-C10-C11-C12 -30°; C11-C12-N13-C14 -21°,2.2
4,C4-N5-C6-N7 1°; C6-N7-C8-N9 2°; N9-C10-C11-C12 -158°; C11-C12-N13-C14 -161°,2.3
5,C4-N5-C6-N7 -16°; C6-N7-C8-N9 -47°; N9-C10-C11-C12 5°; C11-C12-N13-C14 36°,5.1

N#CCC#CB(O)O

conformer,shape,relative energy (kJ/mol)
1,C5-B6-O7-H11 0°; C5-B6-O8-H12 -180°,0.0
2,C5-B6-O7-H11 0°; C5-B6-O8-H12 0°,4.9
3,C5-B6-O7-H11 180°; C5-B6-O8-H12 179°,17.3
4,C5-B6-O7-H11 -180°; C5-B6-O8-H12 180°,17.5

C#C[C@H](F)CC(C)=O

conformer,shape,relative energy (kJ/mol)
1,C2-C3-C5-C6 -171°; C3-C5-C6-C7 -152°,0.0
2,C2-C3-C5-C6 -71°; C3-C5-C6-C7 162°,1.4
3,C2-C3-C5-C6 49°; C3-C5-C6-C7 52°,5.4
4,C2-C3-C5-C6 177°; C3-C5-C6-C7 40°,5.5
5,C2-C3-C5-C6 75°; C3-C5-C6-C7 -47°,8.6